**Computed conformers (gas phase, atoms numbered as in the SMILES, hydrogens last, ±0.4 kJ/mol)**

O=Cc1cccc(NCS)c1:

{"conformer": "1", "shape": "O1-C2-C3-C4 -179°; C6-C7-N8-C9 158°; C7-N8-C9-S10 -68°; N8-C9-S10-H19 67°", "delta_e_kj_per_mol": 0.00}
{"conformer": "2", "shape": "O1-C2-C3-C4 180°; C6-C7-N8-C9 -26°; C7-N8-C9-S10 -67°; N8-C9-S10-H19 64°", "delta_e_kj_per_mol": 1.78}
{"conformer": "3", "shape": "O1-C2-C3-C4 -1°; C6-C7-N8-C9 157°; C7-N8-C9-S10 -67°; N8-C9-S10-H19 64°", "delta_e_kj_per_mol": 3.33}
{"conformer": "4", "shape": "O1-C2-C3-C4 180°; C6-C7-N8-C9 -165°; C7-N8-C9-S10 173°; N8-C9-S10-H19 66°", "delta_e_kj_per_mol": 6.64}
{"conformer": "5", "shape": "O1-C2-C3-C4 179°; C6-C7-N8-C9 -19°; C7-N8-C9-S10 -172°; N8-C9-S10-H19 -66°", "delta_e_kj_per_mol": 8.65}

O[C@H](C1CC1)[C@]12CCCCN[C@@H]1CC2:

{"conformer": "1", "shape": "H15-O1-C2-C3 -178°; O1-C2-C3-C4 138°; O1-C2-C6-C7 60°; hydrogen bond O1-H···N11 1.99 Å", "delta_e_kj_per_mol": 0.00}
{"conformer": "2", "shape": "H15-O1-C2-C3 -178°; O1-C2-C3-C4 -29°; O1-C2-C6-C7 71°; hydrogen bond O1-H···N11 1.93 Å", "delta_e_kj_per_mol": 1.13}
{"conformer": "3", "shape": "H15-O1-C2-C3 -38°; O1-C2-C3-C4 145°; O1-C2-C6-C7 -52°", "delta_e_kj_per_mol": 12.51}
{"conformer": "4", "shape": "H15-O1-C2-C3 -37°; O1-C2-C3-C4 72°; O1-C2-C6-C7 65°", "delta_e_kj_per_mol": 13.88}
{"conformer": "5", "shape": "H15-O1-C2-C3 77°; O1-C2-C3-C4 38°; O1-C2-C6-C7 -62°", "delta_e_kj_per_mol": 15.04}

CC(C)(C)c1ncccc1S(C)(=O)=O:

{"conformer": "1", "shape": "C1-C2-C5-N6 13°; C9-C10-S11-C12 -94°", "delta_e_kj_per_mol": 0.00}
{"conformer": "2", "shape": "C1-C2-C5-N6 -21°; C9-C10-S11-C12 -23°", "delta_e_kj_per_mol": 11.51}
{"conformer": "3", "shape": "C1-C2-C5-N6 40°; C9-C10-S11-C12 113°", "delta_e_kj_per_mol": 13.81}

ClC[C@H]1CC[C@H]1Cc1ccccc1:

{"conformer": "1", "shape": "Cl1-C2-C3-C4 -175°; C5-C6-C7-C8 -75°; C6-C7-C8-C9 -76°", "delta_e_kj_per_mol": 0.00}
{"conformer": "2", "shape": "Cl1-C2-C3-C4 71°; C5-C6-C7-C8 175°; C6-C7-C8-C9 -119°", "delta_e_kj_per_mol": 2.56}
{"conformer": "3", "shape": "Cl1-C2-C3-C4 73°; C5-C6-C7-C8 -68°; C6-C7-C8-C9 -84°", "delta_e_kj_per_mol": 2.69}
{"conformer": "4", "shape": "Cl1-C2-C3-C4 66°; C5-C6-C7-C8 174°; C6-C7-C8-C9 -125°", "delta_e_kj_per_mol": 3.82}
{"conformer": "5", "shape": "Cl1-C2-C3-C4 -42°; C5-C6-C7-C8 -67°; C6-C7-C8-C9 93°", "delta_e_kj_per_mol": 6.50}